Computed reaction energies (isolated molecules, 298.15 K, machine-learned potential, ±0.8 kcal/mol)

reaction: type, ΔH (kcal/mol), Gibbs energy of reaction (kcal/mol)
CC(=O)c1cncc(C(N)=O)c1 + ClCl (chlorine) → NC(=O)c1cncc(C(=O)CCl)c1 + Cl (hydrogen chloride): chlorination of a saturated carbon, -23.6, -22.9
CC(=O)c1cncc(C(N)=O)c1 + NO (hydroxylamine) → CC(=NO)c1cncc(C(N)=O)c1 + O (water): oxime formation, -10.8, -9.6
CC(=O)c1cncc(C(N)=O)c1 + ClCl (chlorine) → CC(=O)c1cnc(Cl)c(C(N)=O)c1 + Cl (hydrogen chloride): chlorination of the aromatic ring, -28.6, -27.9
CC(=O)c1cncc(C(N)=O)c1 + ClCl (chlorine) → CC(=O)c1cncc(C(N)=O)c1Cl + Cl (hydrogen chloride): chlorination of the aromatic ring, -21.6, -21.0
CC(=O)c1cncc(C(N)=O)c1 + C (methane) → CC(=O)c1cncc(C)c1 + NC=O (formamide): exchange of groups with methane, 6.9, 3.7
CC(=O)c1cncc(C(N)=O)c1 + [H][H] (hydrogen) → CC(O)c1cncc(C(N)=O)c1: hydrogenation of the C=O bond, -12.8, -4.0
CC(=O)c1cncc(C(N)=O)c1 + O[N+](=O)[O-] (nitric acid) → CC(=O)c1cnc([N+](=O)[O-])c(C(N)=O)c1 + O (water): nitration of the aromatic ring with nitric acid, -24.4, -22.8
CC(=O)c1cncc(C(N)=O)c1 + O[N+](=O)[O-] (nitric acid) → CC(=O)c1cc(C(N)=O)cnc1[N+](=O)[O-] + O (water): nitration of the aromatic ring with nitric acid, -22.8, -21.4
CC(=O)NC1CCC(=O)C(O)C1 + CO (methanol) → COC1(O)CCC(NC(C)=O)CC1O: addition of methanol to the carbonyl group, -10.0, 3.5
CC(=O)NC1CCC(=O)C(O)C1 + NO (hydroxylamine) → CC(=O)NC1CCC(=NO)C(O)C1 + O (water): oxime formation, -9.3, -7.2
CC(=O)NC1CCC(=O)C(O)C1 + O (water) → CC(=O)O (acetic acid) + NC1CCC(=O)C(O)C1: hydrolysis of the C(=O)-N bond, 5.1, 4.3
CC(=O)NC1CCC(=O)C(O)C1 + C (methane) → CC (ethane) + O=CNC1CCC(=O)C(O)C1: exchange of groups with methane, 9.7, 9.5
CC(=O)NC1CCC(=O)C(O)C1 + C#N (hydrogen cyanide) → CC(=O)NC1CCC(O)(C#N)C(O)C1: addition of hydrogen cyanide to the carbonyl group, -12.7, -1.1
CC(=O)NC1CCC(=O)C(O)C1 + ClCl (chlorine) → CC(=O)NC1CCC(=O)C(O)(Cl)C1 + Cl (hydrogen chloride): chlorination of a saturated carbon, -32.3, -31.0
CC(=O)NC1CCC(=O)C(O)C1 + ClCl (chlorine) → CC(=O)NC1CC(O)C(=O)CC1Cl + Cl (hydrogen chloride): chlorination of a saturated carbon, -30.8, -29.9
CC(=O)NC1CCC(=O)C(O)C1 + O (water) → CC(=O)NC1CCC(O)(O)C(O)C1: hydration of the carbonyl group, -8.5, 3.5
FC(F)(F)C1CCC1 (trifluoromethylcyclobutane) + [H][H] (hydrogen) → CCC(C)C(F)(F)F: opening of the four-membered ring with hydrogen, -35.1, -27.8
FC(F)(F)C1CCC1 (trifluoromethylcyclobutane) + ClCl (chlorine) → FC(F)(F)C1CCC1Cl + Cl (hydrogen chloride): chlorination of a saturated carbon, -30.4, -29.9
FC(F)(F)C1CCC1 (trifluoromethylcyclobutane) + C (methane) → CC1CCC1 (methylcyclobutane) + FC(F)F (fluoroform): exchange of groups with methane, 10.2, 8.6
FC(F)(F)C1CCC1 (trifluoromethylcyclobutane) + ClCl (chlorine) → FC(F)(F)C1(Cl)CCC1 + Cl (hydrogen chloride): chlorination of a saturated carbon, -27.8, -26.7
FC(F)(F)C1CCC1 (trifluoromethylcyclobutane) + [H][H] (hydrogen) → CCCCC(F)(F)F: opening of the four-membered ring with hydrogen, -34.4, -27.5
C#Cc1cc2cccc(C(C)C)c2[nH]1 + O[N+](=O)[O-] (nitric acid) → C#Cc1[nH]c2c(C(C)C)cccc2c1[N+](=O)[O-] + O (water): nitration of the aromatic ring with nitric acid, -27.9, -26.6
C#Cc1cc2cccc(C(C)C)c2[nH]1 + C (methane) → C#C (acetylene) + Cc1cc2cccc(C(C)C)c2[nH]1: exchange of groups with methane, 7.9, 7.4
C#Cc1cc2cccc(C(C)C)c2[nH]1 + ClCl (chlorine) → C#Cc1cc2c(Cl)ccc(C(C)C)c2[nH]1 + Cl (hydrogen chloride): chlorination of the aromatic ring, -29.6, -29.3
C#Cc1cc2cccc(C(C)C)c2[nH]1 + O[N+](=O)[O-] (nitric acid) → C#Cc1cc2ccc([N+](=O)[O-])c(C(C)C)c2[nH]1 + O (water): nitration of the aromatic ring with nitric acid, -27.4, -26.0
C#Cc1cc2cccc(C(C)C)c2[nH]1 + ClCl (chlorine) → C#Cc1cc2cccc(C(C)CCl)c2[nH]1 + Cl (hydrogen chloride): chlorination of a saturated carbon, -29.1, -28.4
C#Cc1cc2cccc(C(C)C)c2[nH]1 + ClCl (chlorine) → C#Cc1cc2cc(Cl)cc(C(C)C)c2[nH]1 + Cl (hydrogen chloride): chlorination of the aromatic ring, -29.0, -28.7
C#Cc1cc2cccc(C(C)C)c2[nH]1 + [H][H] (hydrogen) → C=Cc1cc2cccc(C(C)C)c2[nH]1: hydrogenation of the C#C bond to C=C, -42.2, -33.5
C#Cc1cc2cccc(C(C)C)c2[nH]1 + ClCl (chlorine) → C#Cc1cc2cccc(C(C)(C)Cl)c2[nH]1 + Cl (hydrogen chloride): chlorination of a saturated carbon, -32.7, -31.3